Bond lengths and angles of N#Cc1cc(CO)nc(C2CC2)c1 (calculated, gas phase, atoms numbered as in the SMILES, hydrogens last):

bond: length (Å)
N1#C2: 1.158
C2-C3: 1.436
C3:C4: 1.389
C4:C5: 1.392
C5-C6: 1.511
C6-O7: 1.401
C5:N8: 1.329
N8:C9: 1.342
C9-C10: 1.476
C10-C11: 1.511
C11-C12: 1.491
C9:C13: 1.391
C13:C3: 1.394
C12-C10: 1.510

angle: value (degrees)
N1-C2-C3: 179.9
C2-C3-C4: 120.3
C2-C3-C13: 120.0
C4-C3-C13: 119.7
C3-C4-C5: 117.7
C4-C5-C6: 121.2
C4-C5-N8: 122.9
C6-C5-N8: 116.0
C5-C6-O7: 112.2
C5-N8-C9: 119.6
N8-C9-C10: 117.6
N8-C9-C13: 121.6
C10-C9-C13: 120.8
C9-C10-C11: 118.8